## Computed reaction enthalpies from bond strengths (gas phase, 298.15 K, bond dissociation enthalpies in kJ/mol, from a machine-learned potential, ±2 kJ/mol)

CC(C)c1cc(N)cc(F)n1 + ClCl (chlorine) -> Nc1cc(F)nc(Cl)c1 + CC(C)Cl: ΔH -90 kJ/mol
  broken: C-C in CC(C)c1cc(N)cc(F)n1 417, Cl-Cl in ClCl (chlorine) 242
  formed: C-Cl in Nc1cc(F)nc(Cl)c1 392, C-Cl in CC(C)Cl 357